**Conformers (calculated, gas phase, atoms numbered as in the SMILES, hydrogens last, from a machine-learned potential, ±0.1 kcal/mol)**

CN(C)CNc1cccc(-c2ccccc2)c1:

conformer,shape,energy above the lowest (kcal/mol)
1,C1-N2-C4-N5 173°; N2-C4-N5-C6 -83°; C4-N5-C6-C7 25°; C9-C10-C11-C12 39°,0.00
2,C1-N2-C4-N5 -174°; N2-C4-N5-C6 62°; C4-N5-C6-C7 -172°; C9-C10-C11-C12 141°,0.03
3,C1-N2-C4-N5 -63°; N2-C4-N5-C6 -62°; C4-N5-C6-C7 173°; C9-C10-C11-C12 144°,0.33
4,C1-N2-C4-N5 -176°; N2-C4-N5-C6 60°; C4-N5-C6-C7 13°; C9-C10-C11-C12 -39°,0.41
5,C1-N2-C4-N5 63°; N2-C4-N5-C6 62°; C4-N5-C6-C7 11°; C9-C10-C11-C12 -141°,0.44

CC(=O)NC[C@@H](C)C(C)C:

conformer,shape,energy above the lowest (kcal/mol)
1,C1-C2-N4-C5 179°; C2-N4-C5-C6 105°; N4-C5-C6-C7 173°; C5-C6-C8-C9 -71°,0.00
2,C1-C2-N4-C5 178°; C2-N4-C5-C6 -107°; N4-C5-C6-C7 -61°; C5-C6-C8-C9 -176°,0.19
3,C1-C2-N4-C5 177°; C2-N4-C5-C6 -79°; N4-C5-C6-C7 177°; C5-C6-C8-C9 170°,0.50
4,C1-C2-N4-C5 -178°; C2-N4-C5-C6 80°; N4-C5-C6-C7 66°; C5-C6-C8-C9 -65°,0.61
5,C1-C2-N4-C5 -176°; C2-N4-C5-C6 80°; N4-C5-C6-C7 65°; C5-C6-C8-C9 68°,0.82

NN[C@@]1(OC(F)(F)F)CNC[C@@H]2CCNC[C@@]21N:

conformer,shape,energy above the lowest (kcal/mol)
1,H19-N1-N2-C3 103°; N1-N2-C3-O4 -83°; N2-C3-O4-C5 48°; C3-O4-C5-F6 175°; C16-C17-N18-H35 173°,0.00
2,H19-N1-N2-C3 -84°; N1-N2-C3-O4 51°; N2-C3-O4-C5 64°; C3-O4-C5-F6 -53°; C16-C17-N18-H35 -66°,0.07
3,H19-N1-N2-C3 92°; N1-N2-C3-O4 -180°; N2-C3-O4-C5 37°; C3-O4-C5-F6 164°; C16-C17-N18-H35 47°; hydrogen bond N1-H···N18 2.10 Å,1.94
4,H19-N1-N2-C3 86°; N1-N2-C3-O4 62°; N2-C3-O4-C5 46°; C3-O4-C5-F6 168°; C16-C17-N18-H35 -80°,3.51
5,H19-N1-N2-C3 -86°; N1-N2-C3-O4 -157°; N2-C3-O4-C5 73°; C3-O4-C5-F6 -154°; C16-C17-N18-H35 163°,4.77

NN[C@@]1(OC(F)(F)F)CNC[C@@H]2CCNC[C@]21N:

conformer,shape,energy above the lowest (kcal/mol)
1,H19-N1-N2-C3 -154°; N1-N2-C3-O4 -92°; N2-C3-O4-C5 85°; C3-O4-C5-F6 -170°; C16-C17-N18-H35 -59°; N2 on C3 axial; O4 on C3 equatorial; C13 on C12 equatorial; C16 on C17 equatorial; N18 on C17 axial; C11 on C12 equatorial; N18 on C17 axial; C3 on C17 equatorial,0.00
2,H19-N1-N2-C3 -159°; N1-N2-C3-O4 -76°; N2-C3-O4-C5 105°; C3-O4-C5-F6 67°; C16-C17-N18-H35 64°,5.62
3,H19-N1-N2-C3 -149°; N1-N2-C3-O4 -85°; N2-C3-O4-C5 47°; C3-O4-C5-F6 54°; C16-C17-N18-H35 -56°,5.75
4,H19-N1-N2-C3 -26°; N1-N2-C3-O4 31°; N2-C3-O4-C5 80°; C3-O4-C5-F6 79°; C16-C17-N18-H35 -52°,7.53
5,H19-N1-N2-C3 -164°; N1-N2-C3-O4 -63°; N2-C3-O4-C5 174°; C3-O4-C5-F6 -154°; C16-C17-N18-H35 -153°,9.59